**Conformers, computed (gas phase, atoms numbered as in the SMILES, hydrogens last, ±0.1 kcal/mol)**

CCCOc1ccccc1

conformer,shape,relative energy (kcal/mol)
1,C1-C2-C3-O4 64°; C2-C3-O4-C5 -179°; C3-O4-C5-C6 -1°,0.00
2,C1-C2-C3-O4 180°; C2-C3-O4-C5 -180°; C3-O4-C5-C6 0°,0.16
3,C1-C2-C3-O4 59°; C2-C3-O4-C5 78°; C3-O4-C5-C6 5°,1.10
4,C1-C2-C3-O4 179°; C2-C3-O4-C5 81°; C3-O4-C5-C6 179°,1.24

CCCc1ccc(OC)cc1

conformer,shape,relative energy (kcal/mol)
1,C1-C2-C3-C4 63°; C2-C3-C4-C5 -104°; C6-C7-O8-C9 1°,0.00
2,C1-C2-C3-C4 -179°; C2-C3-C4-C5 83°; C6-C7-O8-C9 180°,0.04
3,C1-C2-C3-C4 -180°; C2-C3-C4-C5 89°; C6-C7-O8-C9 180°,0.06
4,C1-C2-C3-C4 -63°; C2-C3-C4-C5 -74°; C6-C7-O8-C9 0°,0.11
5,C1-C2-C3-C4 -177°; C2-C3-C4-C5 168°; C6-C7-O8-C9 -180°,1.07

CCN(C)C

conformer,shape,relative energy (kcal/mol)
1,C1-C2-N3-C4 67°,0.00
2,C1-C2-N3-C4 -63°,1.30

CCNC(C)=O

conformer,shape,relative energy (kcal/mol)
1,C1-C2-N3-C4 -82°; C2-N3-C4-C5 175°,0.00
2,C1-C2-N3-C4 170°; C2-N3-C4-C5 178°,0.51
3,C1-C2-N3-C4 -87°; C2-N3-C4-C5 -11°,2.54
4,C1-C2-N3-C4 -168°; C2-N3-C4-C5 11°,2.69

ethanol, CCO

conformer,shape,relative energy (kcal/mol)
1,C1-C2-O3-H9 179°,0.00
2,C1-C2-O3-H9 -59°,0.13

ethyl acetate, CCOC(C)=O

conformer,shape,relative energy (kcal/mol)
1,C1-C2-O3-C4 180°; C2-O3-C4-C5 180°,0.00
2,C1-C2-O3-C4 83°; C2-O3-C4-C5 -179°,0.09
3,C1-C2-O3-C4 180°; C2-O3-C4-C5 1°,7.06
4,C1-C2-O3-C4 89°; C2-O3-C4-C5 8°,7.77